## Geometry, calculated (gas phase, Å, at the energy minimum)

### CC(=O)NCNC(=O)[C@@H](N)[N+](=O)[O-], C5H10N4O4

23
CC(=O)NCNC(=O)[C@@H](N)[N+](=O)[O-] C5H10N4O4
C 2.560 1.852 0.935
C 1.077 1.939 0.695
O 0.592 2.542 -0.248
N 0.289 1.281 1.596
C -1.114 1.127 1.302
N -1.363 0.309 0.134
C -1.041 -0.998 0.181
O -0.704 -1.587 1.190
C -1.171 -1.722 -1.168
N -0.967 -0.854 -2.272
N -0.162 -2.864 -1.105
O 0.999 -2.571 -1.346
O -0.581 -3.970 -0.824
H 3.028 2.763 0.576
H 2.956 1.013 0.363
H 2.798 1.698 1.985
H 0.714 0.587 2.187
H -1.547 2.105 1.117
H -1.588 0.665 2.162
H -1.421 0.746 -0.771
H -2.138 -2.213 -1.222
H -0.000 -0.557 -2.321
H -1.217 -1.291 -3.147

Rotational constants (GHz): 1.353, 0.461, 0.442

### CN1CCCc2c[nH]c(NCc3ccccn3)c21, C14H18N4

36
CN1CCCc2c[nH]c(NCc3ccccn3)c21 C14H18N4
C 0.649 2.803 -1.550
N -0.099 1.577 -1.767
C -1.111 1.761 -2.801
C -1.946 0.507 -3.004
C -2.786 0.228 -1.760
C -1.893 0.321 -0.563
C -2.053 -0.178 0.707
N -0.953 0.169 1.439
C -0.069 0.889 0.657
N 1.212 1.256 1.115
C 2.226 0.224 0.888
C 1.904 -1.090 1.557
C 1.783 -2.273 0.834
C 1.443 -3.441 1.502
C 1.239 -3.389 2.873
C 1.382 -2.163 3.513
N 1.701 -1.032 2.881
C -0.636 0.999 -0.598
H 1.084 3.121 -2.497
H 1.441 2.636 -0.827
H 0.006 3.610 -1.171
H -1.780 2.600 -2.543
H -0.591 2.030 -3.722
H -2.584 0.635 -3.879
H -1.275 -0.332 -3.198
H -3.593 0.964 -1.701
H -3.255 -0.755 -1.822
H -2.870 -0.724 1.145
H -0.739 -0.141 2.369
H 1.191 1.498 2.096
H 2.324 0.077 -0.188
H 3.177 0.598 1.269
H 1.936 -2.265 -0.236
H 1.331 -4.371 0.962
H 0.971 -4.269 3.438
H 1.232 -2.082 4.582

Rotational constants (GHz): 0.841, 0.274, 0.247

### C[Si](C)(C)c1cnc[nH]1, C6H12N2Si

21
C[Si](C)(C)c1cnc[nH]1 C6H12N2Si
C 0.679 1.274 1.771
Si 0.497 -0.163 0.600
C 2.144 -0.609 -0.160
C -0.190 -1.656 1.487
C -0.683 0.367 -0.732
C -1.352 1.557 -0.918
N -2.138 1.537 -2.046
C -1.956 0.342 -2.555
N -1.096 -0.399 -1.811
H -0.279 1.543 2.217
H 1.366 1.024 2.581
H 1.073 2.152 1.258
H 2.043 -1.420 -0.884
H 2.580 0.245 -0.677
H 2.848 -0.939 0.605
H 0.493 -1.992 2.269
H -0.342 -2.492 0.802
H -1.151 -1.428 1.950
H -1.307 2.431 -0.291
H -2.417 -0.035 -3.452
H -0.811 -1.340 -2.013

Rotational constants (GHz): 2.393, 0.903, 0.823

### CC(=O)N[C@@H]1CC[C@@H]([N+](=O)[O-])C1, C7H12N2O3

24
CC(=O)N[C@@H]1CC[C@@H]([N+](=O)[O-])C1 C7H12N2O3
C -1.988 -2.717 -1.374
C -1.364 -1.514 -0.713
O -2.035 -0.574 -0.312
N -0.013 -1.530 -0.605
C 0.751 -0.434 -0.027
C 0.349 -0.077 1.426
C -0.168 1.362 1.381
C 0.546 1.992 0.185
N 1.920 2.418 0.627
O 2.038 3.555 1.051
O 2.822 1.591 0.578
C 0.616 0.873 -0.836
H -1.285 -3.532 -1.533
H -2.812 -3.063 -0.757
H -2.397 -2.409 -2.334
H 0.484 -2.330 -0.949
H 1.787 -0.759 -0.040
H -0.408 -0.760 1.804
H 1.226 -0.151 2.066
H -0.005 1.923 2.299
H -1.232 1.361 1.150
H 0.078 2.906 -0.167
H 1.423 1.004 -1.553
H -0.334 0.868 -1.366

Rotational constants (GHz): 2.640, 0.501, 0.477

### CC(=O)N[C@@H]1CC[C@H]([N+](=O)[O-])C1, C7H12N2O3

24
CC(=O)N[C@@H]1CC[C@H]([N+](=O)[O-])C1 C7H12N2O3
C -1.719 -1.598 2.425
C -0.342 -1.179 1.976
O 0.602 -1.113 2.747
N -0.213 -0.892 0.655
C 1.052 -0.432 0.119
C 1.298 1.045 0.437
C 0.363 1.772 -0.532
C 0.407 0.917 -1.816
N -0.983 0.764 -2.360
O -1.749 0.010 -1.768
O -1.280 1.419 -3.342
C 1.012 -0.437 -1.409
H -2.453 -1.577 1.622
H -1.658 -2.605 2.830
H -2.038 -0.936 3.226
H -1.025 -0.864 0.061
H 1.838 -1.068 0.520
H 1.104 1.274 1.481
H 2.340 1.290 0.220
H -0.652 1.765 -0.136
H 0.644 2.804 -0.725
H 0.951 1.398 -2.621
H 2.032 -0.477 -1.787
H 0.466 -1.281 -1.823

Rotational constants (GHz): 1.742, 0.597, 0.506

### CC(=O)CC(=O)CN(C)C, C7H13NO2

23
CC(=O)CC(=O)CN(C)C C7H13NO2
C -0.867 -2.265 -1.113
C -0.729 -0.827 -1.525
O -1.687 -0.119 -1.746
C 0.680 -0.299 -1.714
C 0.833 1.145 -1.276
O 1.496 1.937 -1.902
C 0.103 1.539 -0.006
N 0.013 0.426 0.920
C -1.097 0.591 1.844
C 1.264 0.255 1.638
H -0.423 -2.391 -0.126
H -1.914 -2.550 -1.093
H -0.318 -2.905 -1.806
H 1.388 -0.912 -1.153
H 0.947 -0.360 -2.769
H 0.591 2.425 0.419
H -0.904 1.819 -0.319
H -0.997 1.494 2.462
H -2.027 0.651 1.282
H -1.146 -0.272 2.507
H 1.210 -0.633 2.266
H 2.086 0.128 0.933
H 1.498 1.120 2.275

Rotational constants (GHz): 1.419, 1.230, 0.868